Calculated binding of pairs of molecules (isolated molecules, best geometry found, against the relaxed molecules far apart, ±0.1 kcal/mol)

pair: interaction energy (kcal/mol); closest contact
CS(C)=O with O=C=O: -4.7; H···O 2.63 Å
C#CC#CCC with CN: -4.0; H···H 2.63 Å
SC1=NCCO1 with N: -4.5; N···H 2.57 Å
CBP(C)C with Fc1ccccc1: -3.8; H···H 2.89 Å
NC1=CC1 with Oc1ccccc1: -7.0; C···H 2.28 Å
CC(=S)C(=O)O with NC=O: -13.7; H···O 1.64 Å
CC(=N)C#N with Nc1ccccc1: -7.2; N···H 2.43 Å
C/N=C(/C)CO with N: -8.1; H···N 1.95 Å
CP(C)/C=C/S with N#Cc1ccccc1: -5.9; H···N 2.47 Å
Cl/C=C/Cl with NC=O: -5.3; H···O 2.19 Å
C#CC[C@@H](N)O with Cl: -8.6; N···H 1.58 Å
[NH4+] with OCCO: -32.0; H···O 1.75 Å